**Conformers (calculated, isolated molecules, atoms numbered as in the SMILES, hydrogens last, ±0.004 eV)**

**CS(=O)(=O)[C@@]1(CCO)SC[C@H]([N+](=O)[O-])[C@@H]1S(=O)(=O)c1ccc[nH]1**

{"conformer": "1", "shape": "C1-S2-C5-C6 48°; S2-C5-C6-C7 61°; C5-C6-C7-O8 -85°; C6-C7-O8-H31 86°; C10-C11-N12-O13 171°; hydrogen bond O8-H···O4 1.95 Å", "delta_e_ev": 0.000}
{"conformer": "2", "shape": "C1-S2-C5-C6 -54°; S2-C5-C6-C7 -54°; C5-C6-C7-O8 88°; C6-C7-O8-H31 -93°; C10-C11-N12-O13 -176°; hydrogen bond O8-H···O4 2.02 Å", "delta_e_ev": 0.009}
{"conformer": "3", "shape": "C1-S2-C5-C6 -45°; S2-C5-C6-C7 -58°; C5-C6-C7-O8 -56°; C6-C7-O8-H31 -54°; C10-C11-N12-O13 -9°; hydrogen bond O8-H···O17 1.92 Å", "delta_e_ev": 0.083}
{"conformer": "4", "shape": "C1-S2-C5-C6 -58°; S2-C5-C6-C7 -41°; C5-C6-C7-O8 92°; C6-C7-O8-H31 -161°; C10-C11-N12-O13 -109°", "delta_e_ev": 0.163}
{"conformer": "5", "shape": "C1-S2-C5-C6 -97°; S2-C5-C6-C7 74°; C5-C6-C7-O8 -64°; C6-C7-O8-H31 -38°; C10-C11-N12-O13 10°; hydrogen bond O8-H···O3 2.12 Å", "delta_e_ev": 0.164}

**CS(=O)(=O)[C@]1(CN)CC[C@@H](Cl)CC1**

{"conformer": "1", "shape": "C1-S2-C5-C6 65°; S2-C5-C6-N7 75°; C5-C6-N7-H19 175°; S2 on C5 equatorial; C6 on C5 axial; Cl11 on C10 equatorial; hydrogen bond N7-H···O4 2.18 Å", "delta_e_ev": 0.000}
{"conformer": "2", "shape": "C1-S2-C5-C6 172°; S2-C5-C6-N7 -82°; C5-C6-N7-H19 70°; S2 on C5 equatorial; C6 on C5 axial; Cl11 on C10 equatorial; hydrogen bond N7-H···O3 2.23 Å", "delta_e_ev": 0.008}
{"conformer": "3", "shape": "C1-S2-C5-C6 -54°; S2-C5-C6-N7 -65°; C5-C6-N7-H19 47°; S2 on C5 axial; C6 on C5 equatorial; Cl11 on C10 axial; hydrogen bond N7-H···O4 2.19 Å", "delta_e_ev": 0.015}
{"conformer": "4", "shape": "C1-S2-C5-C6 177°; S2-C5-C6-N7 -77°; C5-C6-N7-H19 54°; S2 on C5 equatorial; C6 on C5 axial; Cl11 on C10 equatorial; hydrogen bond N7-H···O4 2.26 Å", "delta_e_ev": 0.056}
{"conformer": "5", "shape": "C1-S2-C5-C6 -40°; S2-C5-C6-N7 -46°; C5-C6-N7-H19 -33°; S2 on C5 axial; C6 on C5 equatorial; Cl11 on C10 axial", "delta_e_ev": 0.066}

**CS(=O)(=O)[C@]1(CN)CC[C@H](Cl)CC1**

{"conformer": "1", "shape": "C1-S2-C5-C6 -174°; S2-C5-C6-N7 81°; C5-C6-N7-H19 174°; S2 on C5 equatorial; C6 on C5 axial; Cl11 on C10 axial; hydrogen bond N7-H···O3 2.22 Å", "delta_e_ev": 0.000}
{"conformer": "2", "shape": "C1-S2-C5-C6 -177°; S2-C5-C6-N7 76°; C5-C6-N7-H19 65°; S2 on C5 equatorial; C6 on C5 axial; Cl11 on C10 axial; hydrogen bond N7-H···O4 2.26 Å", "delta_e_ev": 0.047}
{"conformer": "3", "shape": "C1-S2-C5-C6 -68°; S2-C5-C6-N7 -77°; C5-C6-N7-H19 -176°; S2 on C5 equatorial; C6 on C5 axial; Cl11 on C10 axial; hydrogen bond N7-H···O3 2.18 Å", "delta_e_ev": 0.053}
{"conformer": "4", "shape": "C1-S2-C5-C6 63°; S2-C5-C6-N7 70°; C5-C6-N7-H19 70°; S2 on C5 equatorial; C6 on C5 axial; Cl11 on C10 axial; hydrogen bond N7-H···O4 2.18 Å", "delta_e_ev": 0.068}
{"conformer": "5", "shape": "C1-S2-C5-C6 86°; S2-C5-C6-N7 -55°; C5-C6-N7-H19 90°", "delta_e_ev": 0.174}

**CS(=O)(=O)[C@@]1(CN)CC[C@@H](OC(F)(F)F)C[C@@]1(F)CCO**

{"conformer": "1", "shape": "C1-S2-C5-C6 -87°; S2-C5-C6-N7 56°; C5-C6-N7-H27 147°; C9-C10-O11-C12 -103°; C10-O11-C12-F13 176°; S2 on C5 axial; C6 on C5 equatorial; O11 on C10 equatorial; F18 on C17 axial; C19 on C17 equatorial", "delta_e_ev": 0.000}
{"conformer": "2", "shape": "C1-S2-C5-C6 -89°; S2-C5-C6-N7 57°; C5-C6-N7-H27 -96°; C9-C10-O11-C12 -105°; C10-O11-C12-F13 -63°; S2 on C5 axial; C6 on C5 equatorial; O11 on C10 equatorial; F18 on C17 axial; C19 on C17 equatorial", "delta_e_ev": 0.038}
{"conformer": "3", "shape": "C1-S2-C5-C6 -86°; S2-C5-C6-N7 58°; C5-C6-N7-H27 -100°; C9-C10-O11-C12 -131°; C10-O11-C12-F13 63°; S2 on C5 axial; C6 on C5 equatorial; O11 on C10 equatorial; F18 on C17 axial; C19 on C17 equatorial; hydrogen bond O21-H···O4 1.88 Å", "delta_e_ev": 0.056}
{"conformer": "4", "shape": "C1-S2-C5-C6 70°; S2-C5-C6-N7 74°; C5-C6-N7-H27 -55°; C9-C10-O11-C12 -127°; C10-O11-C12-F13 -176°; S2 on C5 equatorial; C6 on C5 axial; O11 on C10 axial; F18 on C17 equatorial; C19 on C17 axial; hydrogen bond N7-H···O3 2.11 Å", "delta_e_ev": 0.116}
{"conformer": "5", "shape": "C1-S2-C5-C6 -78°; S2-C5-C6-N7 166°; C5-C6-N7-H27 -69°; C9-C10-O11-C12 -102°; C10-O11-C12-F13 177°; S2 on C5 axial; C6 on C5 equatorial; O11 on C10 equatorial; F18 on C17 axial; C19 on C17 equatorial", "delta_e_ev": 0.148}

**CS(=O)(=O)[C@@]1(CN)CC[C@@H](OC(F)(F)F)C[C@]1(F)CCO**

{"conformer": "1", "shape": "C1-S2-C5-C6 -169°; S2-C5-C6-N7 -59°; C5-C6-N7-H27 168°; C9-C10-O11-C12 -106°; C10-O11-C12-F13 -63°; S2 on C5 equatorial; C6 on C5 axial; O11 on C10 axial; F18 on C17 axial; C19 on C17 equatorial; hydrogen bond N7-H···O4 2.16 Å; hydrogen bond O21-H···N7 1.83 Å", "delta_e_ev": 0.000}
{"conformer": "2", "shape": "C1-S2-C5-C6 -179°; S2-C5-C6-N7 77°; C5-C6-N7-H27 63°; C9-C10-O11-C12 -138°; C10-O11-C12-F13 -56°; S2 on C5 equatorial; C6 on C5 axial; O11 on C10 axial; F18 on C17 axial; C19 on C17 equatorial; hydrogen bond N7-H···O3 2.23 Å", "delta_e_ev": 0.125}
{"conformer": "3", "shape": "C1-S2-C5-C6 -179°; S2-C5-C6-N7 78°; C5-C6-N7-H27 63°; C9-C10-O11-C12 -68°; C10-O11-C12-F13 -161°; S2 on C5 equatorial; C6 on C5 axial; O11 on C10 axial; F18 on C17 axial; C19 on C17 equatorial; hydrogen bond N7-H···O3 2.24 Å", "delta_e_ev": 0.187}
{"conformer": "4", "shape": "C1-S2-C5-C6 -167°; S2-C5-C6-N7 177°; C5-C6-N7-H27 120°; C9-C10-O11-C12 -95°; C10-O11-C12-F13 56°; hydrogen bond O21-H···O3 1.88 Å", "delta_e_ev": 0.223}
{"conformer": "5", "shape": "C1-S2-C5-C6 171°; S2-C5-C6-N7 78°; C5-C6-N7-H27 -65°; C9-C10-O11-C12 -103°; C10-O11-C12-F13 177°; hydrogen bond N7-H···O4 2.29 Å", "delta_e_ev": 0.252}

**CS(=O)(=O)[C@@]1(CN)CC[C@H](OC(F)(F)F)C[C@@]1(F)CCO**

{"conformer": "1", "shape": "C1-S2-C5-C6 70°; S2-C5-C6-N7 81°; C5-C6-N7-H27 -71°; C9-C10-O11-C12 146°; C10-O11-C12-F13 64°; S2 on C5 equatorial; C6 on C5 axial; O11 on C10 equatorial; F18 on C17 equatorial; C19 on C17 axial; hydrogen bond N7-H···O3 2.16 Å", "delta_e_ev": 0.000}
{"conformer": "2", "shape": "C1-S2-C5-C6 68°; S2-C5-C6-N7 75°; C5-C6-N7-H27 67°; C9-C10-O11-C12 148°; C10-O11-C12-F13 65°; S2 on C5 equatorial; C6 on C5 axial; O11 on C10 equatorial; F18 on C17 equatorial; C19 on C17 axial; hydrogen bond N7-H···O3 2.13 Å", "delta_e_ev": 0.032}
{"conformer": "3", "shape": "C1-S2-C5-C6 69°; S2-C5-C6-N7 81°; C5-C6-N7-H27 -70°; C9-C10-O11-C12 109°; C10-O11-C12-F13 -178°; S2 on C5 equatorial; C6 on C5 axial; O11 on C10 equatorial; F18 on C17 equatorial; C19 on C17 axial; hydrogen bond N7-H···O4 2.17 Å", "delta_e_ev": 0.073}
{"conformer": "4", "shape": "C1-S2-C5-C6 -80°; S2-C5-C6-N7 70°; C5-C6-N7-H27 -152°; C9-C10-O11-C12 66°; C10-O11-C12-F13 -80°; S2 on C5 axial; C6 on C5 equatorial; O11 on C10 axial; F18 on C17 axial; C19 on C17 equatorial", "delta_e_ev": 0.145}
{"conformer": "5", "shape": "C1-S2-C5-C6 -77°; S2-C5-C6-N7 72°; C5-C6-N7-H27 86°; C9-C10-O11-C12 137°; C10-O11-C12-F13 178°; S2 on C5 axial; C6 on C5 equatorial; O11 on C10 axial; F18 on C17 axial; C19 on C17 equatorial", "delta_e_ev": 0.169}